Enthalpies of homolysis, computed (gas phase, 298.15 K, some bonds left out, ±0.5 kcal/mol)

OB(O)c1cnno1:

bond: radicals formed; enthalpy of homolysis (kcal/mol)
- O-H: [O]B(O)c1cnno1 + hydrogen atom, [H]; 115.7
- C-H: OB(O)c1[c]nno1 + hydrogen atom, [H]; 121.7
- B-O: hydroxyl radical, [OH] + O[B]c1cnno1; 147.4

OB(O)c1cnns1:

- O-H: [O]B(O)c1cnns1 + hydrogen atom, [H]; 114.8
- C-H: OB(O)c1[c]nns1 + hydrogen atom, [H]; 116.6
- C-B: O[B]O + [c]1cnns1; 124.9
- B-O: hydroxyl radical, [OH] + O[B]c1cnns1; 146.6

OB(O)c1cnoc1:

- O-H: [O]B(O)c1cnoc1 + hydrogen atom, [H]; 114.5
- C-H: OB(O)c1[c]noc1 + hydrogen atom, [H]; 117.0
- C-H: OB(O)c1[c]onc1 + hydrogen atom, [H]; 118.3
- C-B: O[B]O + [c]1cnoc1; 127.5
- B-O: hydroxyl radical, [OH] + O[B]c1cnoc1; 147.2

OB(O)c1cocn1:

- O-H: [O]B(O)c1cocn1 + hydrogen atom, [H]; 113.4
- C-H: OB(O)c1co[c]n1 + hydrogen atom, [H]; 118.6
- C-H: OB(O)c1[c]ocn1 + hydrogen atom, [H]; 121.0
- C-B: O[B]O + [c]1cocn1; 122.6
- B-O: hydroxyl radical, [OH] + O[B]c1cocn1; 146.2